**Reaction enthalpies from bond strengths, computed (gas phase, 298.15 K, bond dissociation enthalpies in kJ/mol, machine-learned potential, ±2 kJ/mol)**

NCCC(=O)Nc1cccc(N)c1 + hydrogen sulfide, S → NS + CCC(=O)Nc1cccc(N)c1; broken N-C in NCCC(=O)Nc1cccc(N)c1 372, S-H in hydrogen sulfide, S 380; formed N-S in NS 279, C-H in CCC(=O)Nc1cccc(N)c1 425; ΔH 752 - 704 = 48 kJ/mol